## Enthalpies of isomers, calculated (isolated molecules, 298.15 K)

### C8H13O2P (±0.9 kJ/mol)

| isomer | ΔH relative to the lowest isomer listed (kJ/mol) |
| --- | --- |
| CC(=O)[C@H](C=O)/C=C\P(C)C | 0.0 |
| CC(=O)[C@H](C=O)/C=C/P(C)C | 0.7 |

### C11H14N2O3S2 (±3 kJ/mol)

| isomer | ΔH relative to the lowest isomer listed (kJ/mol) |
| --- | --- |
| COC(=O)[C@]1(NC(C)=O)CC[C@H]1Sc1ccsn1 | 0.0 |
| CO/C(=C\SC)c1ccc(S)c(OC/C=N\O)n1 | 260.2 |
| O=S(=O)(c1ccncn1)[C@H]1OCC[C@@H]2SCC[C@H]12 | 84.0 |

### C6H9NO3 (±0.8 kJ/mol)

| isomer | ΔH relative to the lowest isomer listed (kJ/mol) |
| --- | --- |
| COC(=O)/C=C/CC(N)=O | 7.3 |
| COC(=O)/C=C\CC(N)=O | 0.0 |

### C16H29N5S (±1.3 kJ/mol)

| isomer | ΔH relative to the lowest isomer listed (kJ/mol) |
| --- | --- |
| NN[C@]12CSN[C@H]1NCC[C@H]2N[C@H]1CC[C@@]23CCC[C@@H]2C[C@H]13 | 0.0 |
| NN[C@]12CSN[C@H]1NCC[C@H]2N[C@H]1CC[C@]23CCC[C@H]2C[C@@H]13 | 16.0 |

### C13H17NO2 (±3 kJ/mol)

| isomer | ΔH relative to the lowest isomer listed (kJ/mol) |
| --- | --- |
| CC(=O)O[C@H](CC1CC1)c1ccc(N)cc1 | 0.0 |
| C=C[C@H](N)OC/C=C/c1ccc(OC)cc1 | 159.2 |
| Cc1ccc(COC(=O)/C=C/N(C)C)cc1 | 6.8 |
| C=C[C@H](OC/C=C\N)c1ccc(OC)cc1 | 165.9 |

### C8H12O2 (±0.8 kJ/mol)

| isomer | ΔH relative to the lowest isomer listed (kJ/mol) |
| --- | --- |
| O=C(O)[C@H]1CC[C@H]1C1CC1 | 2.9 |
| O=C(O)[C@H]1CC[C@@H]1C1CC1 | 0.0 |

### C21H25N3 (±1.4 kJ/mol)

| isomer | ΔH relative to the lowest isomer listed (kJ/mol) |
| --- | --- |
| C(#C[C@H]1CCC[C@H]2CCCC[C@@H]2CC1)c1ccc2ncnnc2c1 | 1.9 |
| C(#C[C@H]1CCC[C@@H]2CCCC[C@@H]2CC1)c1ccc2ncnnc2c1 | 21.2 |
| C(#C[C@H]1CCC[C@@H]2CCCC[C@H]2CC1)c1ccc2ncnnc2c1 | 0.0 |
| C(#C[C@H]1CCC[C@H]2CCCC[C@H]2CC1)c1ccc2ncnnc2c1 | 9.7 |

### C8H13NO3 (±0.9 kJ/mol)

| isomer | ΔH relative to the lowest isomer listed (kJ/mol) |
| --- | --- |
| CC(=O)[C@H]1CCC[C@@H](C(N)=O)O1 | 0.0 |
| CC(=O)[C@H]1CCC[C@H](C(N)=O)O1 | 5.0 |